Calculated reaction enthalpies from bond strengths (gas phase, 298.15 K, bond dissociation enthalpies in kcal/mol, ±0.5 kcal/mol)

C=NCS(C)(=O)=O + OO → C=NCO + CS(=O)(=O)O: ΔH -65.9 kcal/mol
  broken: C-S in C=NCS(C)(=O)=O 58.7, O-O in OO 50.1
  formed: C-O in C=NCO 84.3, S-O in CS(=O)(=O)O 90.4